Calculated enthalpies of isomers of C9H12OS (gas phase, 298.15 K, machine-learned potential, ±0.2 kcal/mol):

| isomer | enthalpy above the lowest of these (kcal/mol) |
| --- | --- |
| COC/C=C/Cc1cccs1 | 0.0 |
| COC/C=C\Cc1cccs1 | 2.1 |